Electron affinities of radicals (computed, gas phase, 298.15 K, ±2 kJ/mol)

| radical | anion | electron affinity (kJ/mol) |
| --- | --- | --- |
| CC[N]C(=O)OCC(F)(F)F | CC[N-]C(=O)OCC(F)(F)F | 293.7 |